Bonds broken and formed (calculated, gas phase, 298.15 K, bond dissociation enthalpies in kJ/mol, ±2 kJ/mol)

COC(=O)N1CCC(Br)C1 + Cl -> CCl + O=C(O)N1CCC(Br)C1
Broken: C-O in COC(=O)N1CCC(Br)C1 364, Cl-H in Cl 431
Formed: C-Cl in CCl 350, O-H in O=C(O)N1CCC(Br)C1 458
ΔH = 795 - 808 = -13 kJ/mol